**Bonds broken and formed, calculated (gas phase, 298.15 K, bond dissociation enthalpies in kcal/mol, machine-learned potential, ±0.6 kcal/mol)**

O=C(O)CC(=O)c1ccccc1 + Br (hydrogen bromide) → O=C(O)CC(=O)c1cccc(Br)c1 + [H][H] (hydrogen); broken C-H in O=C(O)CC(=O)c1ccccc1 113.2, Br-H in Br (hydrogen bromide) 87.2; formed C-Br in O=C(O)CC(=O)c1cccc(Br)c1 81.4, H-H in [H][H] (hydrogen) 104.1; ΔH 200.4 - 185.5 = 14.9 kcal/mol